Heats of reaction, calculated (isolated molecules, 298.15 K, ±0.7 kcal/mol)

{"reaction": "O=C(O)c1ccc(F)nc1 + O[N+](=O)[O-] ⇌ O=C(O)c1cnc(F)c([N+](=O)[O-])c1 + O", "heat_of_reaction_kcal_per_mol": -20.1, "gibbs_energy_of_reaction_kcal_per_mol": -18.8}
{"reaction": "O=C(O)c1ccc(F)nc1 + C ⇌ Cc1ccc(F)nc1 + O=CO", "heat_of_reaction_kcal_per_mol": 9.1, "gibbs_energy_of_reaction_kcal_per_mol": 6.4}
{"reaction": "O=C(O)c1ccc(F)nc1 ⇌ Fc1ccccn1 + O=C=O", "heat_of_reaction_kcal_per_mol": -4.9, "gibbs_energy_of_reaction_kcal_per_mol": -15.4}
{"reaction": "O=C(O)c1ccc(F)nc1 + CN ⇌ CNC(=O)c1ccc(F)nc1 + O", "heat_of_reaction_kcal_per_mol": -6.0, "gibbs_energy_of_reaction_kcal_per_mol": -5.5}
{"reaction": "O=C(O)c1ccc(F)nc1 + CO ⇌ COC(=O)c1ccc(F)nc1 + O", "heat_of_reaction_kcal_per_mol": -5.2, "gibbs_energy_of_reaction_kcal_per_mol": -4.0}
{"reaction": "O=C(O)c1ccc(F)nc1 + ClCl ⇌ O=C(O)c1ccc(F)nc1Cl + Cl", "heat_of_reaction_kcal_per_mol": -24.3, "gibbs_energy_of_reaction_kcal_per_mol": -23.6}
{"reaction": "O=C(O)c1ccc(F)nc1 + ClCl ⇌ O=C(O)c1cnc(F)cc1Cl + Cl", "heat_of_reaction_kcal_per_mol": -23.4, "gibbs_energy_of_reaction_kcal_per_mol": -22.7}
{"reaction": "O=C(O)c1ccc(F)nc1 + O[N+](=O)[O-] ⇌ O=C(O)c1cnc(F)cc1[N+](=O)[O-] + O", "heat_of_reaction_kcal_per_mol": -18.9, "gibbs_energy_of_reaction_kcal_per_mol": -17.4}
{"reaction": "CC(=O)C=CCC1CC1 + Br ⇌ CC(=O)C(Br)CCC1CC1", "heat_of_reaction_kcal_per_mol": -14.0, "gibbs_energy_of_reaction_kcal_per_mol": -2.9}
{"reaction": "CC(=O)C=CCC1CC1 + Cl ⇌ CC(=O)C(Cl)CCC1CC1", "heat_of_reaction_kcal_per_mol": -11.4, "gibbs_energy_of_reaction_kcal_per_mol": -0.7}
{"reaction": "CC(=O)C=CCC1CC1 + ClCl ⇌ CC(=O)C=CCC1CC1Cl + Cl", "heat_of_reaction_kcal_per_mol": -28.0, "gibbs_energy_of_reaction_kcal_per_mol": -27.4}
{"reaction": "CC(=O)C=CCC1CC1 + Cl ⇌ CC(=O)CC(Cl)CC1CC1", "heat_of_reaction_kcal_per_mol": -14.5, "gibbs_energy_of_reaction_kcal_per_mol": -4.0}
{"reaction": "CC(=O)C=CCC1CC1 + CO ⇌ COC(C)(O)C=CCC1CC1", "heat_of_reaction_kcal_per_mol": -6.2, "gibbs_energy_of_reaction_kcal_per_mol": 6.8}
{"reaction": "CC(=O)C=CCC1CC1 + NO ⇌ CC(C=CCC1CC1)=NO + O", "heat_of_reaction_kcal_per_mol": -11.6, "gibbs_energy_of_reaction_kcal_per_mol": -10.5}
{"reaction": "CC(=O)C=CCC1CC1 + [H][H] ⇌ CCCCC=CC(C)=O", "heat_of_reaction_kcal_per_mol": -36.2, "gibbs_energy_of_reaction_kcal_per_mol": -28.8}
{"reaction": "CC(=O)C=CCC1CC1 + CN ⇌ CN=C(C)C=CCC1CC1 + O", "heat_of_reaction_kcal_per_mol": -0.5, "gibbs_energy_of_reaction_kcal_per_mol": 0.2}
{"reaction": "CP(C)C(=O)CC(=O)C1CCC1 + CO ⇌ COC(O)(CC(=O)C1CCC1)P(C)C", "heat_of_reaction_kcal_per_mol": -8.9, "gibbs_energy_of_reaction_kcal_per_mol": 4.4}
{"reaction": "CP(C)C(=O)CC(=O)C1CCC1 + CN ⇌ CN=C(CC(=O)C1CCC1)P(C)C + O", "heat_of_reaction_kcal_per_mol": -0.9, "gibbs_energy_of_reaction_kcal_per_mol": 0.5}
{"reaction": "CP(C)C(=O)CC(=O)C1CCC1 + [H][H] ⇌ CCCCC(=O)CC(=O)P(C)C", "heat_of_reaction_kcal_per_mol": -33.0, "gibbs_energy_of_reaction_kcal_per_mol": -26.1}
{"reaction": "CP(C)C(=O)CC(=O)C1CCC1 + [H][H] ⇌ CP(C)C(O)CC(=O)C1CCC1", "heat_of_reaction_kcal_per_mol": -17.3, "gibbs_energy_of_reaction_kcal_per_mol": -8.0}
{"reaction": "CP(C)C(=O)CC(=O)C1CCC1 + O ⇌ CP(C)C(=O)CC(O)(O)C1CCC1", "heat_of_reaction_kcal_per_mol": -7.2, "gibbs_energy_of_reaction_kcal_per_mol": 5.1}
{"reaction": "CP(C)C(=O)CC(=O)C1CCC1 + C#N ⇌ CP(C)C(O)(C#N)CC(=O)C1CCC1", "heat_of_reaction_kcal_per_mol": -14.6, "gibbs_energy_of_reaction_kcal_per_mol": -2.5}
{"reaction": "CP(C)C(=O)CC(=O)C1CCC1 + NO ⇌ CP(C)C(CC(=O)C1CCC1)=NO + O", "heat_of_reaction_kcal_per_mol": -12.5, "gibbs_energy_of_reaction_kcal_per_mol": -10.6}
{"reaction": "CP(C)C(=O)CC(=O)C1CCC1 + NO ⇌ CP(C)C(=O)CC(=NO)C1CCC1 + O", "heat_of_reaction_kcal_per_mol": -10.7, "gibbs_energy_of_reaction_kcal_per_mol": -9.0}
{"reaction": "CC(C)(C)COCC(F)(F)F + ClCl ⇌ CC(C)(C)COC(Cl)C(F)(F)F + Cl", "heat_of_reaction_kcal_per_mol": -29.4, "gibbs_energy_of_reaction_kcal_per_mol": -28.6}
{"reaction": "CC(C)(C)COCC(F)(F)F + ClCl ⇌ CC(C)(CCl)COCC(F)(F)F + Cl", "heat_of_reaction_kcal_per_mol": -29.1, "gibbs_energy_of_reaction_kcal_per_mol": -28.1}
{"reaction": "CC(C)(C)COCC(F)(F)F + C ⇌ CCOCC(C)(C)C + FC(F)F", "heat_of_reaction_kcal_per_mol": 5.5, "gibbs_energy_of_reaction_kcal_per_mol": 3.4}
{"reaction": "N#Cc1nc(C(F)(F)F)co1 + O[N+](=O)[O-] ⇌ N#Cc1nc(C(F)(F)F)c([N+](=O)[O-])o1 + O", "heat_of_reaction_kcal_per_mol": -13.5, "gibbs_energy_of_reaction_kcal_per_mol": -11.9}
{"reaction": "N#Cc1nc(C(F)(F)F)co1 + C ⇌ Cc1coc(C#N)n1 + FC(F)F", "heat_of_reaction_kcal_per_mol": -1.2, "gibbs_energy_of_reaction_kcal_per_mol": -3.0}
{"reaction": "N#Cc1nc(C(F)(F)F)co1 + C ⇌ C#N + Cc1nc(C(F)(F)F)co1", "heat_of_reaction_kcal_per_mol": -4.6, "gibbs_energy_of_reaction_kcal_per_mol": -5.4}
{"reaction": "N#Cc1nc(C(F)(F)F)co1 + O ⇌ NC(=O)c1nc(C(F)(F)F)co1", "heat_of_reaction_kcal_per_mol": -26.1, "gibbs_energy_of_reaction_kcal_per_mol": -14.9}
{"reaction": "N#Cc1nc(C(F)(F)F)co1 + ClCl ⇌ N#Cc1nc(C(F)(F)F)c(Cl)o1 + Cl", "heat_of_reaction_kcal_per_mol": -22.1, "gibbs_energy_of_reaction_kcal_per_mol": -21.5}
{"reaction": "NC(=O)N1CCC(C(=O)O)CC1=O + ClCl ⇌ NC(=O)N1C(=O)CC(C(=O)O)CC1Cl + Cl", "heat_of_reaction_kcal_per_mol": -30.5, "gibbs_energy_of_reaction_kcal_per_mol": -29.8}
{"reaction": "NC(=O)N1CCC(C(=O)O)CC1=O + ClCl ⇌ NC(=O)N1CCC(C(=O)O)C(Cl)C1=O + Cl", "heat_of_reaction_kcal_per_mol": -25.3, "gibbs_energy_of_reaction_kcal_per_mol": -24.4}
{"reaction": "NC(=O)N1CCC(C(=O)O)CC1=O + CO ⇌ COC(=O)C1CCN(C(N)=O)C(=O)C1 + O", "heat_of_reaction_kcal_per_mol": -5.3, "gibbs_energy_of_reaction_kcal_per_mol": -3.7}
{"reaction": "NC(=O)N1CCC(C(=O)O)CC1=O + O ⇌ N + O=C(O)C1CCN(C(=O)O)C(=O)C1", "heat_of_reaction_kcal_per_mol": 1.5, "gibbs_energy_of_reaction_kcal_per_mol": 2.3}
{"reaction": "NC(=O)N1CCC(C(=O)O)CC1=O + CN ⇌ CNC(=O)C1CCN(C(N)=O)C(=O)C1 + O", "heat_of_reaction_kcal_per_mol": -6.9, "gibbs_energy_of_reaction_kcal_per_mol": -6.2}
{"reaction": "NC(=O)N1CCC(C(=O)O)CC1=O + C ⇌ CC1CCN(C(N)=O)C(=O)C1 + O=CO", "heat_of_reaction_kcal_per_mol": 7.6, "gibbs_energy_of_reaction_kcal_per_mol": 5.6}
{"reaction": "NC(=O)N1CCC(C(=O)O)CC1=O ⇌ NC(=O)N1CCCCC1=O + O=C=O", "heat_of_reaction_kcal_per_mol": -6.5, "gibbs_energy_of_reaction_kcal_per_mol": -17.2}
{"reaction": "CC(=O)OCC=CBr + O ⇌ CC(=O)OCC(O)CBr", "heat_of_reaction_kcal_per_mol": -14.6, "gibbs_energy_of_reaction_kcal_per_mol": -2.7}
{"reaction": "CC(=O)OCC=CBr + C ⇌ CC=CBr + COC(C)=O", "heat_of_reaction_kcal_per_mol": 2.7, "gibbs_energy_of_reaction_kcal_per_mol": 0.0}
{"reaction": "CC(=O)OCC=CBr + Cl ⇌ CC(=O)OCC(Cl)CBr", "heat_of_reaction_kcal_per_mol": -17.1, "gibbs_energy_of_reaction_kcal_per_mol": -6.1}
{"reaction": "CC(=O)OCC=CBr + Cl ⇌ CC(=O)OCC=CCl + Br", "heat_of_reaction_kcal_per_mol": 1.1, "gibbs_energy_of_reaction_kcal_per_mol": 0.9}
{"reaction": "CC(=O)OCC=CBr + O ⇌ CC(=O)O + OCC=CBr", "heat_of_reaction_kcal_per_mol": 3.7, "gibbs_energy_of_reaction_kcal_per_mol": 2.0}
{"reaction": "CC(=O)OCC=CBr + Cl ⇌ CC(=O)OCCC(Cl)Br", "heat_of_reaction_kcal_per_mol": -14.8, "gibbs_energy_of_reaction_kcal_per_mol": -4.0}
{"reaction": "CC(=O)OCC=CBr + C=CC=C ⇌ CC(=O)OCC1CC=CCC1Br", "heat_of_reaction_kcal_per_mol": -44.6, "gibbs_energy_of_reaction_kcal_per_mol": -29.5}
{"reaction": "CC(=O)OCC=CBr + ClCl ⇌ O=C(CCl)OCC=CBr + Cl", "heat_of_reaction_kcal_per_mol": -22.8, "gibbs_energy_of_reaction_kcal_per_mol": -21.7}
{"reaction": "CC(=O)C1CC(F)OC1=O + C ⇌ CC + O=CC1CC(F)OC1=O", "heat_of_reaction_kcal_per_mol": 11.2, "gibbs_energy_of_reaction_kcal_per_mol": 10.4}
{"reaction": "CC(=O)C1CC(F)OC1=O + O ⇌ CC(O)(O)C1CC(F)OC1=O", "heat_of_reaction_kcal_per_mol": -8.7, "gibbs_energy_of_reaction_kcal_per_mol": 3.9}
{"reaction": "CC(=O)C1CC(F)OC1=O + ClCl ⇌ O=C(CCl)C1CC(F)OC1=O + Cl", "heat_of_reaction_kcal_per_mol": -24.3, "gibbs_energy_of_reaction_kcal_per_mol": -23.5}
{"reaction": "CC(=O)C1CC(F)OC1=O + CO ⇌ COC(C)(O)C1CC(F)OC1=O", "heat_of_reaction_kcal_per_mol": -9.8, "gibbs_energy_of_reaction_kcal_per_mol": 4.0}
{"reaction": "CC(=O)C1CC(F)OC1=O + ClCl ⇌ CC(=O)C1(Cl)CC(F)OC1=O + Cl", "heat_of_reaction_kcal_per_mol": -23.5, "gibbs_energy_of_reaction_kcal_per_mol": -22.7}
{"reaction": "CC(=O)C1CC(F)OC1=O + NO ⇌ CC(=NO)C1CC(F)OC1=O + O", "heat_of_reaction_kcal_per_mol": -10.2, "gibbs_energy_of_reaction_kcal_per_mol": -8.8}
{"reaction": "CC(=O)C1CC(F)OC1=O + C#N ⇌ CC(O)(C#N)C1CC(F)OC1=O", "heat_of_reaction_kcal_per_mol": -12.0, "gibbs_energy_of_reaction_kcal_per_mol": 0.2}
{"reaction": "CC(=O)C1CC(F)OC1=O + [H][H] ⇌ CC(O)C1CC(F)OC1=O", "heat_of_reaction_kcal_per_mol": -15.4, "gibbs_energy_of_reaction_kcal_per_mol": -5.9}